**Vibrations, computed (gas phase, harmonic)**

O=C(O[C@@H]1C[C@@H]2NCOC[C@@H]21)[C@@H]1CCCSC1, C12H19NO3S

Harmonic vibrations (cm^-1): 17, 47, 54, 72, 106, 130, 181, 209, 223, 242, 275, 314, 356, 364, 381, 405, 426, 456, 487, 511, 544, 591, 631, 649, 682, 702, 719, 778, 788, 798, 832, 851, 868, 882, 908, 920, 931, 958, 970, 987, 1005, 1031, 1041, 1059, 1083, 1096, 1106, 1117, 1128, 1146, 1149, 1184, 1190, 1212, 1218, 1228, 1239, 1253, 1262, 1267, 1275, 1302, 1306, 1313, 1339, 1351, 1362, 1373, 1388, 1390, 1396, 1411, 1422, 1433, 1466, 1470, 1487, 1493, 1495, 1502, 1510, 1519, 1788, 3003, 3011, 3018, 3030, 3033, 3041, 3048, 3084, 3089, 3097, 3101, 3102, 3110, 3112, 3128, 3132, 3136, 3148, 3533
Zero-point energy: 194.4 kcal/mol
Entropy at 298.15 K (vibrations below 60 cm^-1 counted as 60): 518.1 J/(mol K)
Rotational constants (GHz): 0.869, 0.257, 0.225

O=C(O[C@@H]1CC[C@H](C(=O)c2ccn[nH]2)C1)c1cocc1O, C14H14N2O5

Harmonic vibrations (cm^-1): 14, 26, 40, 59, 68, 86, 110, 134, 158, 171, 194, 243, 250, 265, 313, 328, 342, 386, 423, 460, 493, 537, 596, 603, 622, 626, 641, 643, 689, 705, 705, 721, 746, 780, 790, 811, 831, 836, 842, 882, 888, 899, 903, 934, 936, 973, 994, 1003, 1028, 1056, 1059, 1080, 1088, 1125, 1139, 1143, 1169, 1193, 1213, 1233, 1245, 1258, 1270, 1296, 1299, 1317, 1323, 1328, 1343, 1344, 1362, 1378, 1389, 1427, 1456, 1478, 1485, 1489, 1490, 1506, 1586, 1591, 1671, 1728, 1756, 3060, 3063, 3065, 3075, 3116, 3124, 3128, 3149, 3259, 3276, 3287, 3310, 3656, 3663
Zero-point energy: 171.9 kcal/mol
Entropy at 298.15 K (vibrations below 60 cm^-1 counted as 60): 571.3 J/(mol K)
Rotational constants (GHz): 0.474, 0.209, 0.165

O=C(O[C@@H]1CC[C@@H](COB(O)O)NC1)[C@H]1COCCc2cscc21, C15H22BNO6S

Harmonic vibrations (cm^-1): 14, 18, 34, 35, 43, 56, 73, 84, 102, 133, 139, 159, 168, 202, 240, 244, 250, 289, 300, 330, 345, 351, 369, 411, 427, 442, 446, 460, 472, 479, 486, 495, 532, 545, 568, 576, 592, 620, 681, 690, 732, 741, 748, 777, 803, 814, 826, 838, 858, 864, 891, 894, 910, 930, 950, 970, 993, 996, 1003, 1024, 1030, 1035, 1057, 1075, 1086, 1106, 1111, 1131, 1139, 1157, 1164, 1167, 1189, 1191, 1212, 1219, 1233, 1263, 1266, 1278, 1285, 1297, 1316, 1324, 1335, 1342, 1350, 1355, 1359, 1372, 1393, 1400, 1401, 1414, 1416, 1417, 1433, 1440, 1471, 1473, 1487, 1490, 1494, 1496, 1502, 1507, 1512, 1525, 1592, 1789, 3002, 3012, 3024, 3026, 3031, 3032, 3036, 3047, 3063, 3064, 3084, 3092, 3095, 3098, 3100, 3107, 3114, 3239, 3241, 3487, 3889, 3890
Zero-point energy: 237.8 kcal/mol
Entropy at 298.15 K (vibrations below 60 cm^-1 counted as 60): 664.1 J/(mol K)
Rotational constants (GHz): 0.440, 0.082, 0.077

O=C(O[C@@H]1CC[C@@H](F)C1)[C@@H]1CCCCCc2[nH]cnc21, C15H21FN2O2

Harmonic vibrations (cm^-1): 18, 27, 51, 75, 83, 106, 112, 143, 157, 189, 220, 236, 250, 255, 314, 339, 363, 390, 412, 423, 442, 462, 477, 506, 532, 591, 655, 668, 684, 730, 740, 763, 774, 793, 818, 820, 848, 855, 875, 893, 906, 916, 942, 951, 955, 977, 984, 1008, 1026, 1030, 1042, 1067, 1088, 1093, 1112, 1114, 1123, 1140, 1166, 1202, 1206, 1213, 1215, 1246, 1254, 1261, 1271, 1275, 1306, 1318, 1326, 1335, 1339, 1341, 1355, 1361, 1369, 1374, 1377, 1385, 1390, 1398, 1403, 1408, 1465, 1478, 1482, 1486, 1489, 1492, 1494, 1501, 1504, 1523, 1647, 1792, 3015, 3024, 3026, 3037, 3044, 3046, 3061, 3063, 3068, 3072, 3083, 3085, 3090, 3094, 3105, 3118, 3125, 3131, 3144, 3259, 3669
Zero-point energy: 220.7 kcal/mol
Entropy at 298.15 K (vibrations below 60 cm^-1 counted as 60): 566.4 J/(mol K)
Rotational constants (GHz): 0.693, 0.203, 0.178